Acidities (calculated, isolated molecules, 298.15 K, from a machine-learned potential, ±2 kJ/mol)

**Nc1ccc(CC(=NO)c2ccc(Cl)cc2)cc1**

ion formed	atom	deprotonation enthalpy (kJ/mol)
Nc1ccc(CC(=N[O-])c2ccc(Cl)cc2)cc1	O	1448
[NH-]c1ccc(CC(=NO)c2ccc(Cl)cc2)cc1	N	1514

**O=[N+]([O-])c1ccc(C2CCC(CO)CC2)cc1**

ion formed	atom	deprotonation enthalpy (kJ/mol)
O=[N+]([O-])c1ccc(C2CCC(C[O-])CC2)cc1	O	1520

**CP(C)C(O)CO**

ion formed	atom	deprotonation enthalpy (kJ/mol)
CP(C)C([O-])CO	O	1481
CP(C)C(O)C[O-]	O	1496

**C=Cc1cc2cccc(F)c2[nH]1**

ion formed	atom	deprotonation enthalpy (kJ/mol)
C=Cc1cc2cccc(F)c2[n-]1	N	1437

**C=C(C)NC(N)=S**

ion formed	atom	deprotonation enthalpy (kJ/mol)
C=C(C)NC([NH-])=S	N	1432
C=C(C)[N-]C(N)=S	N	1442

**C=CCC(O)(C[Si](C)(C)C)OC**

ion formed	atom	deprotonation enthalpy (kJ/mol)
C=CCC([O-])(C[Si](C)(C)C)OC	O	1489